## Enthalpies of isomers of C7H7F3O3, computed (gas phase, 298.15 K, from a machine-learned potential, ±0.2 kcal/mol)

isomer	enthalpy above the lowest of these (kcal/mol)
COC(=O)/C=C/C(=O)CC(F)(F)F	0.0
COC(=O)/C=C\C(=O)CC(F)(F)F	2.2